## Electron affinities of radicals (calculated, gas phase, 298.15 K, machine-learned potential, ±2 kJ/mol)

| radical | anion | electron affinity (kJ/mol) |
| --- | --- | --- |
| N#Cc1nccc(C[NH])n1 | N#Cc1nccc(C[NH-])n1 | 168 |
| N#Cc1nccc([NH])n1 | N#Cc1nccc([NH-])n1 | 322 |